# Calculated bond dissociation enthalpy by substituent (isolated molecules, 298.15 K, from a machine-learned potential, ±0.5 kcal/mol)

substituent,molecule,product,bond dissociation enthalpy (kcal/mol)
bromo,O=C(O)CCCCCBr,[CH2]CCC(=O)O + [CH2]CBr,87.6
mercapto,O=C(O)CCCCCS,[CH2]CCC(=O)O + [CH2]CS,88.1
methylthio,CSCCCCCC(=O)O,[CH2]CSC + [CH2]CCC(=O)O,88.3
aminomethyl,NCCCCCCC(=O)O,[CH2]CCN + [CH2]CCC(=O)O,88.4
ethyl,CCCCCCCC(=O)O,[CH2]CCC + [CH2]CCC(=O)O,88.4
methyl,CCCCCCC(=O)O,[CH2]CC + [CH2]CCC(=O)O,88.5
tert-butyl,CC(C)(C)CCCCCC(=O)O,[CH2]CC(C)(C)C + [CH2]CCC(=O)O,88.5
H,CCCCCC(=O)O,[CH2]C + [CH2]CCC(=O)O,88.6
formyl,O=CCCCCCC(=O)O,[CH2]CC=O + [CH2]CCC(=O)O,88.6
methylsulfonyl,CS(=O)(=O)CCCCCC(=O)O,[CH2]CS(C)(=O)=O + [CH2]CCC(=O)O,88.8
cyclopropyl,O=C(O)CCCCCC1CC1,[CH2]CCC(=O)O + [CH2]CC1CC1,89.0
isopropyl,CC(C)CCCCCC(=O)O,[CH2]CC(C)C + [CH2]CCC(=O)O,89.0
carboxy,O=C(O)CCCCCC(=O)O,[CH2]CC(=O)O + [CH2]CCC(=O)O,89.1
hydroxymethyl,O=C(O)CCCCCCO,[CH2]CCC(=O)O + [CH2]CCO,89.1
chloro,O=C(O)CCCCCCl,[CH2]CCC(=O)O + [CH2]CCl,89.1
amino,NCCCCCC(=O)O,[CH2]CN + [CH2]CCC(=O)O,89.3
fluoro,O=C(O)CCCCCF,[CH2]CCC(=O)O + [CH2]CF,89.3
dimethylamino,CN(C)CCCCCC(=O)O,[CH2]CN(C)C + [CH2]CCC(=O)O,89.4
vinyl,C=CCCCCCC(=O)O,[CH2]CC=C + [CH2]CCC(=O)O,89.4
methoxycarbonyl,COC(=O)CCCCCC(=O)O,[CH2]CC(=O)OC + [CH2]CCC(=O)O,89.5
benzyl,O=C(O)CCCCCCc1ccccc1,[CH2]CCC(=O)O + [CH2]CCc1ccccc1,89.5
hydroxy,O=C(O)CCCCCO,[CH2]CCC(=O)O + [CH2]CO,89.5
methoxy,COCCCCCC(=O)O,[CH2]COC + [CH2]CCC(=O)O,89.8
carbamoyl,NC(=O)CCCCCC(=O)O,[CH2]CC(N)=O + [CH2]CCC(=O)O,89.8
acetyl,CC(=O)CCCCCC(=O)O,[CH2]CC(C)=O + [CH2]CCC(=O)O,89.9
phenyl,O=C(O)CCCCCc1ccccc1,[CH2]CCC(=O)O + [CH2]Cc1ccccc1,90.1
ethynyl,C#CCCCCCC(=O)O,C#CC[CH2] + [CH2]CCC(=O)O,90.2
trifluoromethyl,O=C(O)CCCCCC(F)(F)F,[CH2]CCC(=O)O + [CH2]CC(F)(F)F,90.3
acetoxy,CC(=O)OCCCCCC(=O)O,[CH2]COC(C)=O + [CH2]CCC(=O)O,90.8
cyano,N#CCCCCCC(=O)O,[CH2]CC#N + [CH2]CCC(=O)O,91.2
nitro,O=C(O)CCCCC[N+](=O)[O-],[CH2]CCC(=O)O + [CH2]C[N+](=O)[O-],91.3
acetamido,CC(=O)NCCCCCC(=O)O,[CH2]CNC(C)=O + [CH2]CCC(=O)O,92.6